# Tautomers, computed (gas phase, 298.15 K, ±0.016 to 0.04 eV)

tautomer A: tautomer B | ΔH (A to B) (eV) | ΔG (A to B) (eV)
CS(=O)(=O)C1CCC(CCO)=C1O: CS(=O)(=O)C1CCC(CCO)C1=O | -0.251 | -0.236
CS(=O)(=O)C1=C(O)C(CCO)CC1: CS(=O)(=O)C1CCC(CCO)C1=O | -0.219 | -0.222
CCCC(O)=NCS: CCCC(=O)NCS | -0.603 | -0.606
CCC=C(O)NCS: CCCC(=O)NCS | -1.088 | -1.074
C=C(O)C(O)C=CC(=O)[Si](C)(C)C: CC(=O)C(O)C=CC(=O)[Si](C)(C)C | -0.591 | -0.649
C=C(O)C(=O)CC=C(O)[Si](C)(C)C: CC(=O)C(O)C=CC(=O)[Si](C)(C)C | -0.001 | -0.061
CC(=O)C(O)=CCC(=O)[Si](C)(C)C: CC(=O)C(O)C=CC(=O)[Si](C)(C)C | 0.352 | 0.346
C=C(O)C(O)=CC=C(O)[Si](C)(C)C: CC(=O)C(O)C=CC(=O)[Si](C)(C)C | -0.349 | -0.406
COC(N)C(O)=NC=[N+]([O-])O: COC(N)C(=O)NC[N+](=O)[O-] | -0.873 | -0.907
COC(=N)C(O)NC[N+](=O)[O-]: COC(N)C(=O)NC[N+](=O)[O-] | -0.534 | -0.565
COC(N)C(O)=NC[N+](=O)[O-]: COC(N)C(=O)NC[N+](=O)[O-] | -0.627 | -0.633
COC(N)=C(O)NC[N+](=O)[O-]: COC(N)C(=O)NC[N+](=O)[O-] | -0.951 | -0.966
CC(O)=Nc1cccc2cc([N+](=O)[O-])[nH]c12: CC(=O)Nc1cccc2cc([N+](=O)[O-])[nH]c12 | -0.458 | -0.472
C=C(O)Nc1cccc2cc([N+](=O)[O-])[nH]c12: CC(=O)Nc1cccc2cc([N+](=O)[O-])[nH]c12 | -1.063 | -1.085
C=C(O)Nc1cccc(C(O)=COC)c1: COCC(=O)c1cccc(NC(C)=O)c1 | -1.327 | -1.344
COC=C(O)c1cccc(N=C(C)O)c1: COCC(=O)c1cccc(NC(C)=O)c1 | -0.706 | -0.716
COCC(=O)c1cccc(N=C(C)O)c1: COCC(=O)c1cccc(NC(C)=O)c1 | -0.420 | -0.446
COC=C(O)c1cccc(NC(C)=O)c1: COCC(=O)c1cccc(NC(C)=O)c1 | -0.269 | -0.248
C=C(O)N=c1cc[nH]cc1C(N)=O: CC(=O)Nc1ccncc1C(N)=O | -1.401 | -1.431
CC(=O)N=c1cc[nH]cc1C(=N)O: CC(=O)Nc1ccncc1C(N)=O | -1.045 | -1.075
CC(O)=Nc1ccncc1C(=N)O: CC(=O)Nc1ccncc1C(N)=O | -1.124 | -1.140
NCNC1CCC2CNCCC2(C(=O)C2N=NN=N2)OC1: NCNC1CCC2CNCCC2(C(=O)c2nn[nH]n2)OC1 | -1.105 | -1.066
NCNC1CCC2CNCCC2(C(=O)c2nnn[nH]2)OC1: NCNC1CCC2CNCCC2(C(=O)c2nn[nH]n2)OC1 | 0.029 | 0.028
NCNC1CCC2CNCCC2(C(O)=C2N=NN=N2)OC1: NCNC1CCC2CNCCC2(C(=O)c2nn[nH]n2)OC1 | -0.859 | -0.872